# Calculated acidities (isolated molecules, 298.15 K, from a machine-learned potential, ±1.9 kJ/mol)

## OC(CS)CC1CC1

{"ion_formed": "OC(C[S-])CC1CC1", "atom": "S", "deprotonation_enthalpy_kj_per_mol": 1435.4}

## C=CCNCCO

{"ion_formed": "C=CCNCC[O-]", "atom": "O", "deprotonation_enthalpy_kj_per_mol": 1556.8}
{"ion_formed": "C=CC[N-]CCO", "atom": "N", "deprotonation_enthalpy_kj_per_mol": 1575.8}

## NC(=O)C1CCCC1S

{"ion_formed": "NC(=O)C1CCCC1[S-]", "atom": "S", "deprotonation_enthalpy_kj_per_mol": 1415.5}
{"ion_formed": "NC(=O)[C-]1CCCC1S", "atom": "C", "deprotonation_enthalpy_kj_per_mol": 1525.0}

## OCCc1ncco1

{"ion_formed": "[O-]CCc1ncco1", "atom": "O", "deprotonation_enthalpy_kj_per_mol": 1560.1}

## CC(CN)CN(C)C

{"ion_formed": "CC(C[NH-])CN(C)C", "atom": "N", "deprotonation_enthalpy_kj_per_mol": 1652.2}